**Calculated interaction energies (gas phase, molecules kept rigid in the shapes that they have in contact, zero with the same shapes far apart, from a machine-learned potential, ±0.1 kcal/mol)**

hydrogen sulfide (S) and acetaldehyde (CC=O), S···O:

{"distance_angstrom": 3.05, "interaction_energy_kcal_per_mol": -1.3}
{"distance_angstrom": 3.25, "interaction_energy_kcal_per_mol": -3.1}
{"distance_angstrom": 3.45, "interaction_energy_kcal_per_mol": -3.5}
{"distance_angstrom": 3.65, "interaction_energy_kcal_per_mol": -3.3}
{"distance_angstrom": 3.85, "interaction_energy_kcal_per_mol": -2.9}
{"distance_angstrom": 4.15, "interaction_energy_kcal_per_mol": -2.2}
{"distance_angstrom": 4.45, "interaction_energy_kcal_per_mol": -1.6}
{"distance_angstrom": 4.95, "interaction_energy_kcal_per_mol": -1.0}
{"distance_angstrom": 5.45, "interaction_energy_kcal_per_mol": -0.6}
{"distance_angstrom": 6.45, "interaction_energy_kcal_per_mol": -0.3}
{"distance_angstrom": 7.45, "interaction_energy_kcal_per_mol": -0.1}
{"distance_angstrom": 9.45, "interaction_energy_kcal_per_mol": 0.0}

C#CCC=C=O and pyrrole (c1cc[nH]c1), C···N:

{"distance_angstrom": 2.79, "interaction_energy_kcal_per_mol": -3.2}
{"distance_angstrom": 2.99, "interaction_energy_kcal_per_mol": -5.9}
{"distance_angstrom": 3.19, "interaction_energy_kcal_per_mol": -6.5}
{"distance_angstrom": 3.39, "interaction_energy_kcal_per_mol": -6.2}
{"distance_angstrom": 3.59, "interaction_energy_kcal_per_mol": -5.4}
{"distance_angstrom": 3.89, "interaction_energy_kcal_per_mol": -4.2}
{"distance_angstrom": 4.19, "interaction_energy_kcal_per_mol": -3.1}
{"distance_angstrom": 4.69, "interaction_energy_kcal_per_mol": -1.9}
{"distance_angstrom": 5.19, "interaction_energy_kcal_per_mol": -1.1}
{"distance_angstrom": 6.19, "interaction_energy_kcal_per_mol": -0.4}
{"distance_angstrom": 7.19, "interaction_energy_kcal_per_mol": -0.2}
{"distance_angstrom": 9.19, "interaction_energy_kcal_per_mol": 0.0}

Clc1ccn[nH]1 and dimethyl sulfide (CSC), H···S:

{"distance_angstrom": 1.98, "interaction_energy_kcal_per_mol": -3.7}
{"distance_angstrom": 2.18, "interaction_energy_kcal_per_mol": -7.3}
{"distance_angstrom": 2.38, "interaction_energy_kcal_per_mol": -8.2}
{"distance_angstrom": 2.58, "interaction_energy_kcal_per_mol": -7.7}
{"distance_angstrom": 2.78, "interaction_energy_kcal_per_mol": -6.7}
{"distance_angstrom": 3.08, "interaction_energy_kcal_per_mol": -5.1}
{"distance_angstrom": 3.38, "interaction_energy_kcal_per_mol": -3.8}
{"distance_angstrom": 3.88, "interaction_energy_kcal_per_mol": -2.3}
{"distance_angstrom": 4.38, "interaction_energy_kcal_per_mol": -1.4}
{"distance_angstrom": 5.38, "interaction_energy_kcal_per_mol": -0.6}
{"distance_angstrom": 6.38, "interaction_energy_kcal_per_mol": -0.3}
{"distance_angstrom": 8.38, "interaction_energy_kcal_per_mol": -0.1}